Bonds broken and formed, calculated (gas phase, 298.15 K, bond dissociation enthalpies in kcal/mol, machine-learned potential, ±0.6 kcal/mol):

C[Si](C)(C)CC(O)c1ccc(F)cc1 + N -> C[Si](C)(C)CN + OCc1ccc(F)cc1; broken C-C in C[Si](C)(C)CC(O)c1ccc(F)cc1 73.9, N-H in N 107.2; formed C-N in C[Si](C)(C)CN 80.1, C-H in OCc1ccc(F)cc1 82.8; ΔH 181.1 - 162.9 = 18.2 kcal/mol